Proton affinities (calculated, isolated molecules, 298.15 K, ±2 kJ/mol)

**CC(=N)OC(F)(F)F**

{"ion_formed": "CC(=[NH2+])OC(F)(F)F", "atom": "N", "proton_affinity_kj_per_mol": 877}

**CC(=N)Oc1ccccc1**

{"ion_formed": "CC(=[NH2+])Oc1ccccc1", "atom": "N", "proton_affinity_kj_per_mol": 952}
{"ion_formed": "CC(=N)[OH+]c1ccccc1", "atom": "O", "proton_affinity_kj_per_mol": 779}